**Calculated proton affinities (isolated molecules, 298.15 K, machine-learned potential, ±0.02 eV)**

CC(C)(C)CNS(=O)(=O)CS:

{"ion_formed": "CC(C)(C)CNS(=O)(=[OH+])CS", "atom": "O", "proton_affinity_ev": 8.468}
{"ion_formed": "CC(C)(C)CNS(=O)(=O)C[SH2+]", "atom": "S", "proton_affinity_ev": 8.073}

CSc1cccc(N(C)C)c1:

{"ion_formed": "CSc1cccc([NH+](C)C)c1", "atom": "N", "proton_affinity_ev": 9.854}
{"ion_formed": "C[SH+]c1cccc(N(C)C)c1", "atom": "S", "proton_affinity_ev": 9.047}